Calculated positions (Å) and forces (eV/Å, ±0.009), distorted molecules. Atoms in the order of the SMILES, hydrogens last

O=[N+]([O-])[C@@H]1C[C@@H]1/C=C\CF

Energy above the relaxed shape: 4.114 eV

atom x y z Fx Fy Fz
O1 2.232 1.028 -2.280 -1.909 0.459 4.641
N2 1.913 1.054 -0.968 10.968 -4.415 -4.248
O3 2.794 0.499 -0.140 -3.557 2.169 -2.089
C4 0.796 1.576 -0.576 -5.925 4.850 -0.980
C5 0.430 1.941 0.874 -6.120 -0.190 -6.754
C6 -0.145 0.759 0.099 -1.013 -4.022 4.319
C7 0.357 -0.694 0.638 -4.904 1.596 -1.869
C8 -0.496 -1.764 0.536 -1.551 2.463 -0.902
C9 -1.976 -1.914 -0.112 5.165 -6.545 0.474
F10 -2.865 -2.637 0.744 1.238 1.892 -1.348
H11 0.235 2.106 -1.368 1.190 0.040 0.309
H12 1.178 1.729 1.350 7.593 -2.040 6.073
H13 -0.196 2.747 1.080 -0.490 1.258 0.058
H14 -1.211 0.866 -0.118 0.572 -0.266 -0.328
H15 1.235 -0.615 1.196 1.348 -0.634 0.418
H16 -0.184 -2.694 0.814 1.016 -2.254 1.210
H17 -1.735 -2.590 -1.078 -0.792 0.840 2.290
H18 -2.199 -1.086 -0.572 -2.829 4.800 -1.275

CC(=O)NC[C@@H](Cl)Oc1ccccc1

Energy above the relaxed shape: 7.007 eV

atom x y z Fx Fy Fz
C1 3.644 -1.161 -2.591 -0.699 -3.269 -9.394
C2 2.836 -1.193 -1.517 -5.714 -2.206 3.708
O3 3.163 -0.558 -0.573 -0.083 1.316 3.201
N4 1.524 -1.906 -1.553 4.657 -1.459 -6.083
C5 0.645 -1.954 -0.511 -2.313 1.427 1.767
C6 -0.145 -0.427 -0.400 2.197 -6.551 -3.842
Cl7 -1.000 -0.389 -1.943 -0.195 1.263 -1.359
O8 -0.988 -0.744 0.500 -3.913 4.110 6.066
C9 -1.515 0.569 1.146 -2.935 -8.373 3.624
C10 -2.466 0.361 2.271 5.136 -4.640 -2.542
C11 -3.063 1.367 2.863 1.140 5.401 -1.824
C12 -2.859 2.742 2.466 4.820 -8.069 -7.079
C13 -1.989 2.731 1.203 -2.834 4.385 4.281
C14 -1.285 1.725 0.662 -0.138 2.096 -2.367
H15 3.318 -0.312 -3.193 0.639 0.351 0.072
H16 4.673 -1.295 -2.539 1.525 0.238 0.746
H17 3.273 -2.061 -3.413 1.111 2.087 2.054
H18 1.359 -2.503 -2.558 0.429 2.352 4.215
H19 -0.117 -2.854 -0.706 1.499 2.338 1.018
H20 1.125 -1.849 0.519 -0.272 -1.170 -1.293
H21 0.670 0.202 -0.257 0.794 1.921 0.146
H22 -2.271 -0.681 2.748 -1.261 1.859 -0.823
H23 -3.489 1.232 3.719 -2.957 -1.132 4.876
H24 -3.022 3.658 2.705 -2.071 5.091 2.487
H25 -1.862 3.716 0.762 -0.066 -0.036 -0.054
H26 -1.040 1.776 -0.343 1.504 0.670 -1.598